Calculated bond dissociation enthalpies (gas phase, 298.15 K, machine-learned potential, ±0.02 eV)

O=c1ccoc(O)c1:

bond: radicals formed; bond dissociation enthalpy (eV)
C-O: O=c1c[c]occ1 + [OH]; 5.040
C-H: O=c1[c]coc(O)c1 + [H]; 5.069
C-H: O=c1c[c]oc(O)c1 + [H]; 4.934
O-H: [O]c1cc(=O)cco1 + [H]; 3.582
C-H: O=c1[c]c(O)occ1 + [H]; 5.094

N#Cc1ccc(-c2cc(C(F)(F)F)[nH]n2)cc1:

C-C: [C]#N + FC(F)(F)c1cc(-c2cc[c]cc2)n[nH]1; 5.811
C-C: N#Cc1cc[c]cc1 + FC(F)(F)c1c[c]n[nH]1; 5.434
C-C: N#Cc1ccc(-c2c[c][nH]n2)cc1 + F[C](F)F; 4.951
C-F: N#Cc1ccc(-c2cc([C](F)F)[nH]n2)cc1 + [F]; 5.176
C-H: N#Cc1[c]cc(-c2cc(C(F)(F)F)[nH]n2)cc1 + [H]; 4.968
C-H: N#Cc1c[c]c(-c2cc(C(F)(F)F)[nH]n2)cc1 + [H]; 4.905
C-H: N#Cc1ccc(-c2[c]c(C(F)(F)F)[nH]n2)cc1 + [H]; 5.254
N-H: N#Cc1ccc(C2=N[N]C(C(F)(F)F)=C2)cc1 + [H]; 4.520

CC(CCS)C1CC1:

C-C: [CH3] + SCC[CH]C1CC1; 3.766
C-C: C[CH]C1CC1 + [CH2]CS; 3.721
C-C: [CH2]C(C)C1CC1 + [CH2]S; 3.628
C-S: [CH2]CC(C)C1CC1 + [SH]; 3.248
C-C: C[CH]CCS + [CH]1CC1; 4.235
C-H: [CH2]C(CCS)C1CC1 + [H]; 4.408
C-H: C[C](CCS)C1CC1 + [H]; 4.129
C-H: CC([CH]CS)C1CC1 + [H]; 4.260
C-H: CC(C[CH]S)C1CC1 + [H]; 4.057
S-H: CC(CC[S])C1CC1 + [H]; 3.760
C-H: CC(CCS)[C]1CC1 + [H]; 4.607
C-H: CC(CCS)C1[CH]C1 + [H]; 4.714